## Enthalpies of isomers of C12H15N, calculated (isolated molecules, 298.15 K, from a machine-learned potential, ±2 kJ/mol)

isomer: ΔH relative to the lowest isomer listed (kJ/mol)
NC/C=C/[C@@H]1C[C@@H]1c1ccccc1: 33.2
N[C@@H]1C[C@H]1/C=C/Cc1ccccc1: 29.2
C=C(C)[C@@H]1C[C@@H]1c1ccc(N)cc1: 0.0